**Reaction thermochemistry, calculated (gas phase, 298.15 K, from a machine-learned potential, ±4 kJ/mol)**

reaction: type; ΔH (kJ/mol); ΔG (kJ/mol)
- COP(=O)(OC)C1CC(C)CO1 + chlorine, ClCl → COP(=O)(OC)C1CC(C)C(Cl)O1 + hydrogen chloride, Cl: chlorination of a saturated carbon; -138; -134
- COP(=O)(OC)C1CC(C)CO1 + chlorine, ClCl → COP(=O)(OC)C1OCC(C)C1Cl + hydrogen chloride, Cl: chlorination of a saturated carbon; -125; -121
- COP(=O)(OC)C1CC(C)CO1 + water, O → methanol, CO + COP(=O)(O)C1CC(C)CO1: hydrolysis of the phosphate; 14; 9
- COP(=O)(OC)C1CC(Cc2ccccc2)CO1 + chlorine, ClCl → COP(=O)(OCCl)C1CC(Cc2ccccc2)CO1 + hydrogen chloride, Cl: chlorination of a saturated carbon; -123; -118
- COP(=O)(OC)C1CC(Cc2ccccc2)CO1 + chlorine, ClCl → COP(=O)(OC)C1CC(Cc2cccc(Cl)c2)CO1 + hydrogen chloride, Cl: chlorination of the aromatic ring; -124; -120
- COP(=O)(OC)C1CC(Cc2ccccc2)CO1 + methane, C → COP(=O)(OC)C1CC(C)CO1 + toluene, Cc1ccccc1: exchange of groups with methane; 14; -2
- COP(=O)(OC)C1CC(Cc2ccccc2)CO1 + water, O → methanol, CO + COP(=O)(O)C1CC(Cc2ccccc2)CO1: hydrolysis of the phosphate; 14; 9
- COP(=O)(OC)C1CC(Cc2ccccc2)CO1 + nitric acid, O[N+](=O)[O-] → COP(=O)(OC)C1CC(Cc2cccc([N+](=O)[O-])c2)CO1 + water, O: nitration of the aromatic ring with nitric acid; -128; -120
- COP(=O)(OC)C1CC(Cc2ccccc2)CO1 + chlorine, ClCl → COP(=O)(OC)C1CC(Cc2ccccc2Cl)CO1 + hydrogen chloride, Cl: chlorination of the aromatic ring; -118; -116
- COP(=O)(OC)C1CC(Cc2ccccc2)CO1 + chlorine, ClCl → COP(=O)(OC)C1OCC(Cc2ccccc2)C1Cl + hydrogen chloride, Cl: chlorination of a saturated carbon; -118; -114
- COP(=O)(OC)C1CC(Cc2ccccc2)CO1 + nitric acid, O[N+](=O)[O-] → COP(=O)(OC)C1CC(Cc2ccc([N+](=O)[O-])cc2)CO1 + water, O: nitration of the aromatic ring with nitric acid; -128; -121
- COP(=O)(OC)C1CC(OC(C)=O)CO1 + water, O → acetic acid, CC(=O)O + COP(=O)(OC)C1CC(O)CO1: hydrolysis of the C(=O)-O bond; 17; 11
- COP(=O)(OC)C1CC(OC(C)=O)CO1 + chlorine, ClCl → COP(=O)(OC)C1(Cl)CC(OC(C)=O)CO1 + hydrogen chloride, Cl: chlorination of a saturated carbon; -124; -121
- COP(=O)(OC)C1CC(OC(C)=O)CO1 + water, O → methanol, CO + COP(=O)(O)C1CC(OC(C)=O)CO1: hydrolysis of the phosphate; 15; 12
- COP(=O)(OC)C1CC(OC(C)=O)CO1 + methane, C → ethane, CC + COP(=O)(OC)C1CC(OC=O)CO1: exchange of groups with methane; 42; 41
- COP(=O)(OC)C1CC(OC(C)=O)CO1 + chlorine, ClCl → COP(=O)(OC)C1CC(OC(=O)CCl)CO1 + hydrogen chloride, Cl: chlorination of a saturated carbon; -95; -90
- COP(=O)(OC)C1CC(S(C)(=O)=O)CO1 + water, O → methanol, CO + COP(=O)(O)C1CC(S(C)(=O)=O)CO1: hydrolysis of the phosphate; 19; 11
- COP(=O)(OC)C1CC(S(C)(=O)=O)CO1 + chlorine, ClCl → COP(=O)(OC)C1CC(S(=O)(=O)CCl)CO1 + hydrogen chloride, Cl: chlorination of a saturated carbon; -85; -84
- COP(=O)(OC)C1CC(S(C)(=O)=O)CO1 + chlorine, ClCl → COP(=O)(OC)C1(Cl)CC(S(C)(=O)=O)CO1 + hydrogen chloride, Cl: chlorination of a saturated carbon; -115; -114